## Conformers, computed (isolated molecules, atoms numbered as in the SMILES, hydrogens last, ±0.4 kJ/mol)

### N#C/C=C\[C@@H](O)c1ccccc1

conformer	shape	ΔE (kJ/mol)
1	C3-C4-C5-O6 143°; C4-C5-O6-H16 175°; C4-C5-C7-C8 -82°	0.0
2	C3-C4-C5-O6 130°; C4-C5-O6-H16 -66°; C4-C5-C7-C8 78°	2.0
3	C3-C4-C5-O6 10°; C4-C5-O6-H16 -58°; C4-C5-C7-C8 96°	11.5
4	C3-C4-C5-O6 -22°; C4-C5-O6-H16 160°; C4-C5-C7-C8 108°	11.6

### N#C/C=C/[C@@H](O)c1ccco1

conformer	shape	ΔE (kJ/mol)
1	C3-C4-C5-O6 -5°; C4-C5-O6-H15 173°; C4-C5-C7-C8 -18°	0.0
2	C3-C4-C5-O6 2°; C4-C5-O6-H15 82°; C4-C5-C7-C8 117°	2.5
3	C3-C4-C5-O6 -133°; C4-C5-O6-H15 72°; C4-C5-C7-C8 108°	4.3
4	C3-C4-C5-O6 129°; C4-C5-O6-H15 163°; C4-C5-C7-C8 9°	6.6
5	C3-C4-C5-O6 125°; C4-C5-O6-H15 -56°; C4-C5-C7-C8 -110°	7.9

### N#CC[C@@H](O)/C=C/C(F)(F)F

conformer	shape	ΔE (kJ/mol)
1	C2-C3-C4-O5 60°; C3-C4-O5-H15 -65°; C3-C4-C6-C7 -121°; C6-C7-C8-F9 122°	0.0
2	C2-C3-C4-O5 -60°; C3-C4-O5-H15 60°; C3-C4-C6-C7 -132°; C6-C7-C8-F9 118°	3.4
3	C2-C3-C4-O5 177°; C3-C4-O5-H15 -75°; C3-C4-C6-C7 -122°; C6-C7-C8-F9 122°	5.8
4	C2-C3-C4-O5 -59°; C3-C4-O5-H15 69°; C3-C4-C6-C7 1°; C6-C7-C8-F9 -122°	7.5
5	C2-C3-C4-O5 -64°; C3-C4-O5-H15 -177°; C3-C4-C6-C7 -108°; C6-C7-C8-F9 -2°	7.6

### N#CC[C@@H](O)/C=C\C(F)(F)F

conformer	shape	ΔE (kJ/mol)
1	C2-C3-C4-O5 59°; C3-C4-O5-H15 -66°; C3-C4-C6-C7 92°; C6-C7-C8-F9 89°	0.0
2	C2-C3-C4-O5 -62°; C3-C4-O5-H15 61°; C3-C4-C6-C7 100°; C6-C7-C8-F9 71°	1.2
3	C2-C3-C4-O5 -67°; C3-C4-O5-H15 -179°; C3-C4-C6-C7 114°; C6-C7-C8-F9 63°	1.3
4	C2-C3-C4-O5 -179°; C3-C4-O5-H15 -175°; C3-C4-C6-C7 145°; C6-C7-C8-F9 168°	2.4

### N#CC[C@@H](O)/C=C\CF

conformer	shape	ΔE (kJ/mol)
1	C2-C3-C4-O5 174°; C3-C4-O5-H13 178°; C3-C4-C6-C7 100°; C6-C7-C8-F9 134°	0.0
2	C2-C3-C4-O5 58°; C3-C4-O5-H13 -64°; C3-C4-C6-C7 90°; C6-C7-C8-F9 -23°	3.0
3	C2-C3-C4-O5 176°; C3-C4-O5-H13 -178°; C3-C4-C6-C7 -127°; C6-C7-C8-F9 -58°	4.6
4	C2-C3-C4-O5 -62°; C3-C4-O5-H13 63°; C3-C4-C6-C7 92°; C6-C7-C8-F9 -21°	4.6
5	C2-C3-C4-O5 -67°; C3-C4-O5-H13 178°; C3-C4-C6-C7 97°; C6-C7-C8-F9 -18°	7.3

### N#CC[C@@H](O)/C=C\Cc1ccccc1

conformer	shape	ΔE (kJ/mol)
1	C2-C3-C4-O5 171°; C3-C4-O5-H18 169°; C3-C4-C6-C7 121°; C6-C7-C8-C9 -130°; C7-C8-C9-C10 75°	0.0
2	C2-C3-C4-O5 175°; C3-C4-O5-H18 -176°; C3-C4-C6-C7 100°; C6-C7-C8-C9 32°; C7-C8-C9-C10 63°	2.2
3	C2-C3-C4-O5 174°; C3-C4-O5-H18 173°; C3-C4-C6-C7 101°; C6-C7-C8-C9 134°; C7-C8-C9-C10 107°	2.3
4	C2-C3-C4-O5 173°; C3-C4-O5-H18 172°; C3-C4-C6-C7 103°; C6-C7-C8-C9 129°; C7-C8-C9-C10 101°	2.4
5	C2-C3-C4-O5 174°; C3-C4-O5-H18 173°; C3-C4-C6-C7 103°; C6-C7-C8-C9 126°; C7-C8-C9-C10 90°	2.6